Computed deprotonation enthalpies (isolated molecules, 298.15 K, from a machine-learned potential, ±0.5 kcal/mol)

CC(CN)CC(=O)O

| ion formed | atom | deprotonation enthalpy (kcal/mol) |
| --- | --- | --- |
| CC(CN)CC(=O)[O-] | O | 342.2 |
| CC([CH-]C(=O)O)CN | C | 366.3 |

CC(CN)CC(N)=O

| ion formed | atom | deprotonation enthalpy (kcal/mol) |
| --- | --- | --- |
| CC(CN)CC([NH-])=O | N | 357.7 |
| CC([CH-]C(N)=O)CN | C | 372.1 |

CC(CN)CCC#N

| ion formed | atom | deprotonation enthalpy (kcal/mol) |
| --- | --- | --- |
| CC(CN)C[CH-]C#N | C | 372.2 |
| CC(C[NH-])CCC#N | N | 383.1 |

CC(CN)CCCO

| ion formed | atom | deprotonation enthalpy (kcal/mol) |
| --- | --- | --- |
| CC(CN)CCC[O-] | O | 368.8 |